**Reaction enthalpies from bond strengths (calculated, isolated molecules, 298.15 K, bond dissociation enthalpies in kJ/mol, ±2 kJ/mol)**

O=C(CO)C(O)c1cccs1 + chloromethane, CCl -> methane, C + O=C(CO)C(O)c1ccc(Cl)s1
Broken: H-C in O=C(CO)C(O)c1cccs1 494, C-Cl in chloromethane, CCl 350
Formed: H-C in methane, C 438, C-Cl in O=C(CO)C(O)c1ccc(Cl)s1 413
ΔH = 844 - 851 = -7 kJ/mol

O=C(CO)Cc1ccc([N+](=O)[O-])cc1 + hydrogen peroxide, OO -> water, O + O=C(COO)Cc1ccc([N+](=O)[O-])cc1
Broken: H-O in O=C(CO)Cc1ccc([N+](=O)[O-])cc1 448, O-O in hydrogen peroxide, OO 210
Formed: H-O in water, O 496, O-O in O=C(COO)Cc1ccc([N+](=O)[O-])cc1 184
ΔH = 658 - 680 = -22 kJ/mol